**Computed bond dissociation enthalpies of C=CCC(O)CC (gas phase, 298.15 K, ±0.4 kcal/mol)**

bond: radicals formed | bond dissociation enthalpy (kcal/mol)
C-H: [CH]=CCC(O)CC + hydrogen atom, [H] | 111.3
C-H: C=[C]CC(O)CC + hydrogen atom, [H] | 107.8
O-H: C=CCC([O])CC + hydrogen atom, [H] | 107.2
C-C: vinyl radical, [CH]=C + [CH2]C(O)CC | 102.2
C-H: [CH2]CC(O)CC=C + hydrogen atom, [H] | 101.6
C-H: C=CCC(O)[CH]C + hydrogen atom, [H] | 100.0
C-O: C=CC[CH]CC + hydroxyl radical, [OH] | 97.4
C-H: C=CC[C](O)CC + hydrogen atom, [H] | 94.2
C-C: [CH2]C(O)CC=C + methyl radical, [CH3] | 90.7
C-H: C=C[CH]C(O)CC + hydrogen atom, [H] | 87.6
C-C: C=CC[CH]O + ethyl radical, [CH2]C | 86.2
C-C: allyl radical, [CH2]C=C + CC[CH]O | 73.6